Electron affinities of radicals, computed (isolated molecules, 298.15 K, machine-learned potential, ±0.6 kcal/mol):

radical,anion,electron affinity (kcal/mol)
[O]C(Cc1ccc([N+](=O)[O-])cc1)C1CCC1,O=[N+]([O-])c1ccc(CC([O-])C2CCC2)cc1,62.8
[O]C(CO)Cc1ccc([N+](=O)[O-])cc1,O=[N+]([O-])c1ccc(CC([O-])CO)cc1,71.8
[O]CC(O)Cc1ccc([N+](=O)[O-])cc1,O=[N+]([O-])c1ccc(CC(O)C[O-])cc1,67.0